Calculated positions (Å), molecules relaxed and distorted. Atoms in the order of the SMILES, hydrogens last

## C=CC/C(O)=C/C(N)=O

Relaxed:
18
positions
C -2.162 2.132 -0.020
C -1.961 0.818 -0.100
C -1.417 -0.016 1.015
C -0.093 -0.660 0.727
O 0.219 -1.605 1.608
C 0.715 -0.316 -0.304
C 1.995 -0.986 -0.478
N 2.760 -0.590 -1.522
O 2.389 -1.884 0.280
H -2.570 2.690 -0.850
H -1.929 2.680 0.883
H -2.201 0.298 -1.021
H -1.305 0.583 1.921
H -2.111 -0.822 1.260
H 1.110 -1.943 1.335
H 0.412 0.468 -0.980
H 2.485 0.166 -2.117
H 3.661 -1.014 -1.639

4.000 eV higher:
18
positions
C -2.254 2.141 -0.113
C -1.935 0.751 -0.065
C -1.397 -0.015 0.970
C -0.180 -0.556 0.621
O 0.155 -1.681 1.595
C 0.701 -0.305 -0.205
C 1.953 -1.098 -0.446
N 2.779 -0.777 -1.456
O 2.387 -1.840 0.400
H -2.565 2.620 -0.932
H -1.847 2.658 0.965
H -2.244 0.376 -0.912
H -1.335 0.546 2.062
H -2.020 -0.899 1.113
H 1.132 -2.017 1.323
H 0.345 0.464 -1.037
H 2.432 0.086 -2.127
H 3.698 -1.078 -1.642

## CC(=O)[C@H]1NC(=O)[C@@H]1C(F)F

1.897 eV higher:
18
positions
C -0.292 -2.196 0.047
C -0.052 -1.297 -1.033
O -0.188 -1.342 -2.234
C 0.610 -0.107 -0.370
N 1.034 0.952 -1.272
C 0.149 1.887 -0.816
O -0.110 3.014 -1.130
C -0.388 0.908 0.253
C -0.159 1.296 1.683
F -0.524 0.265 2.497
F 1.159 1.525 1.906
H -0.950 -1.984 0.798
H 0.375 -2.969 0.200
H -1.195 -3.049 -0.620
H 1.385 -0.438 0.323
H 1.508 0.889 -2.159
H -1.437 0.662 0.099
H -0.715 2.182 1.980

Relaxed:
18
positions
C -0.500 -2.393 -0.107
C -0.052 -1.297 -1.033
O -0.188 -1.342 -2.234
C 0.610 -0.107 -0.370
N 1.034 0.952 -1.272
C 0.149 1.887 -0.816
O -0.110 3.014 -1.130
C -0.388 0.908 0.253
C -0.159 1.296 1.683
F -0.524 0.265 2.497
F 1.159 1.525 1.906
H -0.950 -1.984 0.798
H 0.375 -2.969 0.200
H -1.195 -3.049 -0.620
H 1.385 -0.438 0.323
H 1.508 0.889 -2.159
H -1.437 0.662 0.099
H -0.715 2.182 1.980